**Bonds broken and formed, computed (gas phase, 298.15 K, bond dissociation enthalpies in kJ/mol, machine-learned potential, ±1.9 kJ/mol)**

[O-][O+]=CCCl + O -> [O-][O+]=CCO + Cl: ΔH 11.1 kJ/mol
  broken: C-Cl in [O-][O+]=CCCl 197.6, O-H in O 496.4
  formed: C-O in [O-][O+]=CCO 251.8, Cl-H in Cl 431.1

C=C(C)C(C=O)CN + ClCl -> C=C(C)C(C=O)CCl + NCl: ΔH -7.8 kJ/mol
  broken: C-N in C=C(C)C(C=O)CN 360.1, Cl-Cl in ClCl 242.0
  formed: C-Cl in C=C(C)C(C=O)CCl 353.5, N-Cl in NCl 256.4